Conformers (calculated, gas phase, atoms numbered as in the SMILES, hydrogens last, ±0.1 kcal/mol):

NC(=O)C1(C(=O)Nc2cccc3ccccc23)CCCCC1:

{"conformer": "1", "shape": "H23-N1-C2-O3 2°; N1-C2-C4-C5 100°; C2-C4-C5-O6 -135°; C4-C5-N7-C8 176°; C5-N7-C8-C9 -11°; C2 on C4 axial; C5 on C4 equatorial; hydrogen bond N7-H···O3 2.02 Å", "energy_above_the_lowest_kcal_per_mol": 0.00}
{"conformer": "2", "shape": "H23-N1-C2-O3 -175°; N1-C2-C4-C5 -97°; C2-C4-C5-O6 131°; C4-C5-N7-C8 -178°; C5-N7-C8-C9 13°; hydrogen bond N7-H···O3 2.06 Å", "energy_above_the_lowest_kcal_per_mol": 4.63}
{"conformer": "3", "shape": "H23-N1-C2-O3 -4°; N1-C2-C4-C5 -96°; C2-C4-C5-O6 133°; C4-C5-N7-C8 -177°; C5-N7-C8-C9 15°; hydrogen bond N7-H···O3 2.06 Å", "energy_above_the_lowest_kcal_per_mol": 5.47}
{"conformer": "4", "shape": "H23-N1-C2-O3 178°; N1-C2-C4-C5 -128°; C2-C4-C5-O6 146°; C4-C5-N7-C8 -177°; C5-N7-C8-C9 10°; hydrogen bond N7-H···O3 1.83 Å", "energy_above_the_lowest_kcal_per_mol": 5.81}
{"conformer": "5", "shape": "H23-N1-C2-O3 -167°; N1-C2-C4-C5 -56°; C2-C4-C5-O6 84°; C4-C5-N7-C8 174°; C5-N7-C8-C9 23°; hydrogen bond N1-H···O6 2.23 Å", "energy_above_the_lowest_kcal_per_mol": 5.93}

NC(=O)[C@]1(C(=O)Nc2onnc2O)CC[C@@H]2N[C@@H]2C1:

{"conformer": "1", "shape": "H20-N1-C2-O3 171°; N1-C2-C4-C5 -174°; C2-C4-C5-O6 174°; C4-C5-N7-C8 -175°; C5-N7-C8-O9 163°; hydrogen bond N1-H···N17 1.97 Å; hydrogen bond N7-H···O3 1.71 Å; hydrogen bond O13-H···O6 1.77 Å", "energy_above_the_lowest_kcal_per_mol": 0.00}
{"conformer": "2", "shape": "H20-N1-C2-O3 -179°; N1-C2-C4-C5 121°; C2-C4-C5-O6 -126°; C4-C5-N7-C8 -178°; C5-N7-C8-O9 162°; hydrogen bond N7-H···O3 1.93 Å; hydrogen bond O13-H···O6 1.79 Å", "energy_above_the_lowest_kcal_per_mol": 3.83}
{"conformer": "3", "shape": "H20-N1-C2-O3 169°; N1-C2-C4-C5 -173°; C2-C4-C5-O6 173°; C4-C5-N7-C8 -177°; C5-N7-C8-O9 133°; hydrogen bond N1-H···N17 1.99 Å; hydrogen bond N7-H···O3 1.73 Å", "energy_above_the_lowest_kcal_per_mol": 6.84}
{"conformer": "4", "shape": "H20-N1-C2-O3 156°; N1-C2-C4-C5 -96°; C2-C4-C5-O6 -132°; C4-C5-N7-C8 178°; C5-N7-C8-O9 178°; hydrogen bond O13-H···O6 1.78 Å", "energy_above_the_lowest_kcal_per_mol": 9.06}

NC(=O)[C@]1(C(F)F)C[C@H]2CCC[C@@H]3SCC[C@@]23O1:

{"conformer": "1", "shape": "H19-N1-C2-O3 -172°; N1-C2-C4-C5 -117°; C2-C4-C5-F6 65°", "energy_above_the_lowest_kcal_per_mol": 0.00}
{"conformer": "2", "shape": "H19-N1-C2-O3 166°; N1-C2-C4-C5 -91°; C2-C4-C5-F6 -179°", "energy_above_the_lowest_kcal_per_mol": 1.95}
{"conformer": "3", "shape": "H19-N1-C2-O3 -8°; N1-C2-C4-C5 -105°; C2-C4-C5-F6 50°", "energy_above_the_lowest_kcal_per_mol": 2.52}

NC(=O)[C@]1(C(F)F)C[C@@H]2CCC[C@H]3SCC[C@]23O1:

{"conformer": "1", "shape": "H19-N1-C2-O3 -171°; N1-C2-C4-C5 -103°; C2-C4-C5-F6 66°", "energy_above_the_lowest_kcal_per_mol": 0.00}
{"conformer": "2", "shape": "H19-N1-C2-O3 164°; N1-C2-C4-C5 -79°; C2-C4-C5-F6 -172°", "energy_above_the_lowest_kcal_per_mol": 0.69}
{"conformer": "3", "shape": "H19-N1-C2-O3 -175°; N1-C2-C4-C5 -87°; C2-C4-C5-F6 -58°", "energy_above_the_lowest_kcal_per_mol": 1.39}
{"conformer": "4", "shape": "H19-N1-C2-O3 13°; N1-C2-C4-C5 82°; C2-C4-C5-F6 -175°", "energy_above_the_lowest_kcal_per_mol": 4.18}